Computed effects of one substituent (gas phase, 298.15 K, from a machine-learned potential, ±3 kJ/mol):

Bond dissociation enthalpy

| substituent | molecule | product | bond dissociation enthalpy (kJ/mol) |
| --- | --- | --- | --- |
| carbamoyl | CN(C)CNCC(N)=O | CN(C)CN[CH]C(N)=O + [H] | 358.9 |
| ethyl | CCCNCN(C)C | CC[CH]NCN(C)C + [H] | 384.7 |
| dimethylamino | CN(C)CNCN(C)C | CN(C)[CH]NCN(C)C + [H] | 383.9 |
| fluoro | CN(C)CNCF | CN(C)CN[CH]F + [H] | 416.3 |
| bromo | CN(C)CNCBr | CN(C)CN[CH]Br + [H] | 405.8 |
| phenyl | CN(C)CNCc1ccccc1 | CN(C)CN[CH]c1ccccc1 + [H] | 338.0 |
| hydroxy | CN(C)CNCO | CN(C)CN[CH]O + [H] | 394.0 |
| acetyl | CC(=O)CNCN(C)C | CC(=O)[CH]NCN(C)C + [H] | 321.2 |
| amino | CN(C)CNCN | CN(C)CN[CH]N + [H] | 383.9 |
| mercapto | CN(C)CNCS | CN(C)CN[CH]S + [H] | 378.8 |
| carboxy | CN(C)CNCC(=O)O | CN(C)CN[CH]C(=O)O + [H] | 336.3 |
| tert-butyl | CN(C)CNCC(C)(C)C | CN(C)CN[CH]C(C)(C)C + [H] | 388.4 |
| formyl | CN(C)CNCC=O | CN(C)CN[CH]C=O + [H] | 309.3 |
| methyl | CCNCN(C)C | C[CH]NCN(C)C + [H] | 384.5 |
| chloro | CN(C)CNCCl | CN(C)CN[CH]Cl + [H] | 405.6 |
| isopropyl | CC(C)CNCN(C)C | CC(C)[CH]NCN(C)C + [H] | 384.3 |
| aminomethyl | CN(C)CNCCN | CN(C)CN[CH]CN + [H] | 381.4 |
| methylthio | CSCNCN(C)C | CS[CH]NCN(C)C + [H] | 374.7 |
| hydroxymethyl | CN(C)CNCCO | CN(C)CN[CH]CO + [H] | 391.3 |
| benzyl | CN(C)CNCCc1ccccc1 | CN(C)CN[CH]Cc1ccccc1 + [H] | 386.3 |
| acetamido | CC(=O)NCNCN(C)C | CC(=O)N[CH]NCN(C)C + [H] | 400.3 |
| methylsulfonyl | CN(C)CNCS(C)(=O)=O | CN(C)CN[CH]S(C)(=O)=O + [H] | 374.2 |
| vinyl | C=CCNCN(C)C | C=C[CH]NCN(C)C + [H] | 322.4 |
| methoxycarbonyl | COC(=O)CNCN(C)C | COC(=O)[CH]NCN(C)C + [H] | 338.2 |
| H | CNCN(C)C | [CH2]NCN(C)C + [H] | 387.1 |
| ethynyl | C#CCNCN(C)C | C#C[CH]NCN(C)C + [H] | 342.5 |
| cyclopropyl | CN(C)CNCC1CC1 | CN(C)CN[CH]C1CC1 + [H] | 382.4 |
| nitro | CN(C)CNC[N+](=O)[O-] | CN(C)CN[CH][N+](=O)[O-] + [H] | 350.8 |
| cyano | CN(C)CNCC#N | CN(C)CN[CH]C#N + [H] | 346.0 |
| methoxy | COCNCN(C)C | CO[CH]NCN(C)C + [H] | 396.1 |
| acetoxy | CC(=O)OCNCN(C)C | CC(=O)O[CH]NCN(C)C + [H] | 412.0 |
| trifluoromethyl | CN(C)CNCC(F)(F)F | CN(C)CN[CH]C(F)(F)F + [H] | 384.5 |

| substituent | molecule | product | bond dissociation enthalpy (kJ/mol) |
| --- | --- | --- | --- |
| acetamido | CC(=O)NCC(=O)c1cccc(C(C)=O)c1 | CC(=O)NC[C]=O + CC(=O)c1c[c]ccc1 | 422.0 |
| hydroxymethyl | CC(=O)c1cccc(C(=O)CCO)c1 | CC(=O)c1c[c]ccc1 + O=[C]CCO | 415.1 |
| cyano | CC(=O)c1cccc(C(=O)CC#N)c1 | CC(=O)c1c[c]ccc1 + N#CC[C]=O | 417.4 |
| acetyl | CC(=O)CC(=O)c1cccc(C(C)=O)c1 | CC(=O)C[C]=O + CC(=O)c1c[c]ccc1 | 416.4 |
| fluoro | CC(=O)c1cccc(C(=O)CF)c1 | CC(=O)c1c[c]ccc1 + O=[C]CF | 408.5 |
| aminomethyl | CC(=O)c1cccc(C(=O)CCN)c1 | CC(=O)c1c[c]ccc1 + NCC[C]=O | 412.8 |
| methoxycarbonyl | COC(=O)CC(=O)c1cccc(C(C)=O)c1 | COC(=O)C[C]=O + CC(=O)c1c[c]ccc1 | 415.7 |
| vinyl | C=CCC(=O)c1cccc(C(C)=O)c1 | C=CC[C]=O + CC(=O)c1c[c]ccc1 | 408.9 |
| cyclopropyl | CC(=O)c1cccc(C(=O)CC2CC2)c1 | CC(=O)c1c[c]ccc1 + O=[C]CC1CC1 | 409.6 |
| amino | CC(=O)c1cccc(C(=O)CN)c1 | CC(=O)c1c[c]ccc1 + NC[C]=O | 408.2 |
| phenyl | CC(=O)c1cccc(C(=O)Cc2ccccc2)c1 | CC(=O)c1c[c]ccc1 + O=[C]Cc1ccccc1 | 413.7 |
| mercapto | CC(=O)c1cccc(C(=O)CS)c1 | CC(=O)c1c[c]ccc1 + O=[C]CS | 409.5 |
| methoxy | COCC(=O)c1cccc(C(C)=O)c1 | COC[C]=O + CC(=O)c1c[c]ccc1 | 406.7 |
| bromo | CC(=O)c1cccc(C(=O)CBr)c1 | CC(=O)c1c[c]ccc1 + O=[C]CBr | 406.6 |
| tert-butyl | CC(=O)c1cccc(C(=O)CC(C)(C)C)c1 | CC(=O)c1c[c]ccc1 + CC(C)(C)C[C]=O | 405.0 |
| dimethylamino | CC(=O)c1cccc(C(=O)CN(C)C)c1 | CC(=O)c1c[c]ccc1 + CN(C)C[C]=O | 403.7 |
| carboxy | CC(=O)c1cccc(C(=O)CC(=O)O)c1 | CC(=O)c1c[c]ccc1 + O=[C]CC(=O)O | 413.2 |
| methylthio | CSCC(=O)c1cccc(C(C)=O)c1 | CSC[C]=O + CC(=O)c1c[c]ccc1 | 412.3 |
| H | CC(=O)c1cccc(C(C)=O)c1 | C[C]=O + CC(=O)c1c[c]ccc1 | 409.8 |
| ethyl | CCCC(=O)c1cccc(C(C)=O)c1 | CCC[C]=O + CC(=O)c1c[c]ccc1 | 410.2 |
| chloro | CC(=O)c1cccc(C(=O)CCl)c1 | CC(=O)c1c[c]ccc1 + O=[C]CCl | 406.8 |
| ethynyl | C#CCC(=O)c1cccc(C(C)=O)c1 | C#CC[C]=O + CC(=O)c1c[c]ccc1 | 413.8 |
| nitro | CC(=O)c1cccc(C(=O)C[N+](=O)[O-])c1 | CC(=O)c1c[c]ccc1 + O=[C]C[N+](=O)[O-] | 415.5 |
| methylsulfonyl | CC(=O)c1cccc(C(=O)CS(C)(=O)=O)c1 | CC(=O)c1c[c]ccc1 + CS(=O)(=O)C[C]=O | 423.3 |
| hydroxy | CC(=O)c1cccc(C(=O)CO)c1 | CC(=O)c1c[c]ccc1 + O=[C]CO | 421.4 |
| formyl | CC(=O)c1cccc(C(=O)CC=O)c1 | CC(=O)c1c[c]ccc1 + O=[C]CC=O | 414.1 |
| methyl | CCC(=O)c1cccc(C(C)=O)c1 | CC[C]=O + CC(=O)c1c[c]ccc1 | 410.3 |
| carbamoyl | CC(=O)c1cccc(C(=O)CC(N)=O)c1 | CC(=O)c1c[c]ccc1 + NC(=O)C[C]=O | 417.8 |
| trifluoromethyl | CC(=O)c1cccc(C(=O)CC(F)(F)F)c1 | CC(=O)c1c[c]ccc1 + O=[C]CC(F)(F)F | 411.0 |
| isopropyl | CC(=O)c1cccc(C(=O)CC(C)C)c1 | CC(=O)c1c[c]ccc1 + CC(C)C[C]=O | 409.7 |
| acetoxy | CC(=O)OCC(=O)c1cccc(C(C)=O)c1 | CC(=O)OC[C]=O + CC(=O)c1c[c]ccc1 | 412.5 |

Hydrogenation of the C=C bond with [H][H]

| substituent | molecule | product | reaction enthalpy (kJ/mol) |
| --- | --- | --- | --- |
| acetamido | C=COC(=O)CNC(C)=O | CCOC(=O)CNC(C)=O | -131.3 |
| isopropyl | C=COC(=O)CC(C)C | CCOC(=O)CC(C)C | -128.4 |
| chloromethyl | C=COC(=O)CCCl | CCOC(=O)CCCl | -130.0 |
| 4-nitrophenyl | C=COC(=O)Cc1ccc([N+](=O)[O-])cc1 | CCOC(=O)Cc1ccc([N+](=O)[O-])cc1 | -131.1 |
| silyl | C=COC(=O)C[SiH3] | CCOC(=O)C[SiH3] | -128.5 |
| 4-(trifluoromethyl)phenyl | C=COC(=O)Cc1ccc(C(F)(F)F)cc1 | CCOC(=O)Cc1ccc(C(F)(F)F)cc1 | -130.7 |
| 2-hydroxyethyl | C=COC(=O)CCCO | CCOC(=O)CCCO | -127.0 |
| cyano | C=COC(=O)CC#N | CCOC(=O)CC#N | -132.9 |
| methylthio | C=COC(=O)CSC | CCOC(=O)CSC | -130.1 |
| 2-oxopropyl | C=COC(=O)CCC(C)=O | CCOC(=O)CCC(C)=O | -129.4 |
| ethyl | C=COC(=O)CCC | CCCC(=O)OCC | -128.4 |
| phenoxy | C=COC(=O)COc1ccccc1 | CCOC(=O)COc1ccccc1 | -131.8 |
| cyclopropyl | C=COC(=O)CC1CC1 | CCOC(=O)CC1CC1 | -128.2 |
| 4-methylphenyl | C=COC(=O)Cc1ccc(C)cc1 | CCOC(=O)Cc1ccc(C)cc1 | -129.4 |
| tert-butyl | C=COC(=O)CC(C)(C)C | CCOC(=O)CC(C)(C)C | -128.4 |
| mercapto | C=COC(=O)CS | CCOC(=O)CS | -130.7 |
| trimethylsilyl | C=COC(=O)C[Si](C)(C)C | CCOC(=O)C[Si](C)(C)C | -127.4 |
| methoxymethyl | C=COC(=O)CCOC | CCOC(=O)CCOC | -129.1 |
| 2-furyl | C=COC(=O)Cc1ccco1 | CCOC(=O)Cc1ccco1 | -129.2 |
| acetoxy | C=COC(=O)COC(C)=O | CCOC(=O)COC(C)=O | -130.8 |
| fluoromethyl | C=COC(=O)CCF | CCOC(=O)CCF | -129.9 |
| acetyl | C=COC(=O)CC(C)=O | CCOC(=O)CC(C)=O | -130.7 |
| methoxycarbonyl | C=COC(=O)CC(=O)OC | CCOC(=O)CC(=O)OC | -130.8 |
| cyclobutyl | C=COC(=O)CC1CCC1 | CCOC(=O)CC1CCC1 | -128.2 |
| 4-methoxyphenyl | C=COC(=O)Cc1ccc(OC)cc1 | CCOC(=O)Cc1ccc(OC)cc1 | -129.2 |
| trifluoromethyl | C=COC(=O)CC(F)(F)F | CCOC(=O)CC(F)(F)F | -131.4 |
| amino | C=COC(=O)CN | CCOC(=O)CN | -129.0 |
| methoxy | C=COC(=O)COC | CCOC(=O)COC | -129.2 |
| hydroxymethyl | C=COC(=O)CCO | CCOC(=O)CCO | -130.3 |
| bromo | C=COC(=O)CBr | CCOC(=O)CBr | -131.4 |
| hydroxy | C=COC(=O)CO | CCOC(=O)CO | -131.3 |
| H | C=COC(C)=O (vinyl acetate) | CCOC(C)=O | -128.5 |
| 4-cyanophenyl | C=COC(=O)Cc1ccc(C#N)cc1 | CCOC(=O)Cc1ccc(C#N)cc1 | -131.0 |
| fluoro | C=COC(=O)CF | CCOC(=O)CF | -130.5 |
| formyl | C=COC(=O)CC=O | CCOC(=O)CC=O | -131.0 |
| trifluoromethoxy | C=COC(=O)COC(F)(F)F | CCOC(=O)COC(F)(F)F | -131.3 |
| carboxy | C=COC(=O)CC(=O)O | CCOC(=O)CC(=O)O | -133.4 |
| methylsulfonyl | C=COC(=O)CS(C)(=O)=O | CCOC(=O)CS(C)(=O)=O | -134.2 |
| nitro | C=COC(=O)C[N+](=O)[O-] | CCOC(=O)C[N+](=O)[O-] | -133.7 |
| oxiranyl | C=COC(=O)CC1CO1 | CCOC(=O)CC1CO1 | -129.5 |